# Enthalpies of homolysis (calculated, gas phase, 298.15 K, from a machine-learned potential, ±2 kJ/mol)

## C#CCC1C=COC=C1

bond: radicals formed; enthalpy of homolysis (kJ/mol)
C-C: C#C[CH2] + [CH]1C=COC=C1; 224.0
C-H: C#CC[C]1C=COC=C1 + [H]; 315.9
C-H: C#C[CH]C1C=COC=C1 + [H]; 375.3
C-H: C#CCC1[C]=COC=C1 + [H]; 474.0
C-H: C#CCC1C=[C]OC=C1 + [H]; 475.2
C-C: [C]#C + [CH2]C1C=COC=C1; 528.2
C-H: [C]#CCC1C=COC=C1 + [H]; 557.4

## CSc1nc(CN)cs1

C-S: [CH3] + NCc1csc([S])n1; 281.2
C-N: [CH2]c1csc(SC)n1 + [NH2]; 308.6
C-H: CSc1nc([CH]N)cs1 + [H]; 335.0
C-S: C[S] + NCc1cs[c]n1; 363.6
C-H: [CH2]Sc1nc(CN)cs1 + [H]; 399.2
C-C: CSc1n[c]cs1 + [CH2]N; 415.1
N-H: CSc1nc(C[NH])cs1 + [H]; 418.7
C-H: CSc1nc(CN)[c]s1 + [H]; 495.7